Conformers (computed, isolated molecules, atoms numbered as in the SMILES, hydrogens last, ±0.4 kJ/mol):

N#C/C=C/C=N/Cl

conformer	shape	relative energy (kJ/mol)
1	C3-C4-C5-N6 180°	0.00
2	C3-C4-C5-N6 1°	9.43

N#C/C=C/C=N\Cl

conformer	shape	relative energy (kJ/mol)
1	C3-C4-C5-N6 180°	0.00
2	C3-C4-C5-N6 -18°	16.50

CC(=O)[C@@H]1CC[C@H](Cc2ccccc2)CC1

conformer	shape	relative energy (kJ/mol)
1	C1-C2-C4-C5 -49°; C6-C7-C8-C9 62°; C7-C8-C9-C10 72°; C2 on C4 axial; C8 on C7 equatorial	0.00
2	C1-C2-C4-C5 174°; C6-C7-C8-C9 63°; C7-C8-C9-C10 -104°; C2 on C4 axial; C8 on C7 equatorial	0.67
3	C1-C2-C4-C5 -86°; C6-C7-C8-C9 60°; C7-C8-C9-C10 73°; C2 on C4 equatorial; C8 on C7 axial	3.74
4	C1-C2-C4-C5 -45°; C6-C7-C8-C9 -60°; C7-C8-C9-C10 91°; C2 on C4 axial; C8 on C7 equatorial	3.78
5	C1-C2-C4-C5 -60°; C6-C7-C8-C9 176°; C7-C8-C9-C10 -71°; C2 on C4 equatorial; C8 on C7 axial	4.67